Computed conformers (gas phase, atoms numbered as in the SMILES, hydrogens last, machine-learned potential, ±0.1 kcal/mol)

**NN[C@H]1OCN[C@H]1C=O**

conformer: shape | ΔE (kcal/mol)
1: H10-N1-N2-C3 -161°; N1-N2-C3-O4 -55°; N6-C7-C8-O9 -151° | 0.00
2: H10-N1-N2-C3 -80°; N1-N2-C3-O4 69°; N6-C7-C8-O9 17° | 0.09
3: H10-N1-N2-C3 28°; N1-N2-C3-O4 -41°; N6-C7-C8-O9 -4° | 2.72
4: H10-N1-N2-C3 85°; N1-N2-C3-O4 57°; N6-C7-C8-O9 -144° | 3.18
5: H10-N1-N2-C3 -53°; N1-N2-C3-O4 64°; N6-C7-C8-O9 151° | 4.62

18
NN[C@H]1OCN[C@H]1C=O conformer 1, 0.00 kcal/mol
N 1.360 -0.118 1.317
N 1.555 -0.561 -0.027
C 0.295 -0.704 -0.703
O -0.603 -1.558 0.002
C -1.783 -0.804 0.334
N -1.436 0.593 0.285
C -0.491 0.623 -0.829
C 0.387 1.848 -0.819
O 0.837 2.336 -1.824
H 2.237 0.266 1.638
H 1.113 -0.900 1.915
H 2.036 -1.453 -0.050
H 0.514 -1.136 -1.679
H -2.554 -1.018 -0.408
H -2.121 -1.103 1.322
H -0.900 0.801 1.122
H -1.042 0.611 -1.770
H 0.598 2.278 0.174

18
NN[C@H]1OCN[C@H]1C=O conformer 2, 0.09 kcal/mol
N 1.979 0.858 1.619
N 0.882 1.045 0.724
C 0.701 -0.132 -0.063
O 0.234 -1.222 0.730
C -0.664 -1.958 -0.095
N -1.389 -0.998 -0.890
C -0.405 0.035 -1.163
C -1.012 1.416 -1.115
O -2.076 1.642 -0.590
H 1.690 0.319 2.428
H 2.276 1.771 1.930
H 0.022 1.227 1.235
H 1.668 -0.381 -0.500
H -1.322 -2.541 0.542
H -0.094 -2.621 -0.751
H -2.124 -0.573 -0.332
H 0.051 -0.106 -2.144
H -0.417 2.221 -1.568

18
NN[C@H]1OCN[C@H]1C=O conformer 3, 2.72 kcal/mol
N 1.072 0.819 1.742
N 0.756 1.590 0.592
C 0.486 0.831 -0.600
O 1.373 -0.274 -0.772
C 0.621 -1.467 -0.886
N -0.689 -1.037 -1.360
C -0.920 0.206 -0.657
C -1.584 0.039 0.697
O -1.963 -1.030 1.114
H 1.500 -0.058 1.464
H 0.230 0.627 2.265
H 1.541 2.201 0.427
H 0.625 1.513 -1.438
H 1.106 -2.117 -1.611
H 0.573 -1.967 0.090
H -1.394 -1.718 -1.100
H -1.576 0.871 -1.227
H -1.759 0.971 1.260

18
NN[C@H]1OCN[C@H]1C=O conformer 4, 3.18 kcal/mol
N -0.760 1.684 -1.927
N -0.889 1.005 -0.679
C -0.225 -0.270 -0.651
O 1.167 -0.177 -0.961
C 1.920 -0.501 0.218
N 1.024 -0.442 1.347
C -0.240 -0.888 0.762
C -1.435 -0.482 1.587
O -2.413 -1.172 1.714
H -1.487 1.335 -2.535
H 0.139 1.461 -2.344
H -0.487 1.624 0.014
H -0.698 -0.909 -1.395
H 2.746 0.198 0.322
H 2.301 -1.518 0.112
H 0.932 0.522 1.653
H -0.232 -1.974 0.680
H -1.365 0.504 2.082

**NN[C@H]1OCN[C@@H]1C=O**

1: H10-N1-N2-C3 -159°; N1-N2-C3-O4 -58°; N6-C7-C8-O9 -135° | 0.00
2: H10-N1-N2-C3 87°; N1-N2-C3-O4 54°; N6-C7-C8-O9 -8°; hydrogen bond N6-H···O9 2.22 Å | 0.25
3: H10-N1-N2-C3 33°; N1-N2-C3-O4 -45°; N6-C7-C8-O9 -10° | 1.47
4: H10-N1-N2-C3 -89°; N1-N2-C3-O4 -52°; N6-C7-C8-O9 3° | 3.19
5: H10-N1-N2-C3 -84°; N1-N2-C3-O4 168°; N6-C7-C8-O9 -143° | 3.29

18
NN[C@H]1OCN[C@@H]1C=O conformer 1, 0.00 kcal/mol
N -1.830 -1.288 -0.042
N -0.501 -1.809 0.028
C 0.458 -0.762 -0.176
O 0.272 -0.109 -1.439
C 0.169 1.294 -1.197
N -0.339 1.466 0.145
C 0.311 0.365 0.853
C 1.638 0.856 1.397
O 2.679 0.253 1.319
H -2.436 -1.940 0.434
H -2.133 -1.212 -1.007
H -0.354 -2.523 -0.676
H 1.448 -1.214 -0.143
H -0.493 1.732 -1.939
H 1.162 1.746 -1.271
H -1.331 1.258 0.133
H -0.299 0.044 1.697
H 1.578 1.843 1.885

18
NN[C@H]1OCN[C@@H]1C=O conformer 2, 0.25 kcal/mol
N 2.717 0.188 0.620
N 1.673 -0.209 -0.263
C 0.383 -0.290 0.359
O -0.028 0.882 1.051
C -0.802 1.631 0.110
N -1.579 0.675 -0.637
C -0.715 -0.486 -0.732
C -1.465 -1.769 -0.493
O -2.607 -1.806 -0.109
H 3.071 -0.645 1.070
H 2.342 0.802 1.336
H 1.661 0.454 -1.028
H 0.417 -1.085 1.104
H -1.424 2.334 0.654
H -0.132 2.172 -0.564
H -2.399 0.400 -0.105
H -0.223 -0.554 -1.706
H -0.890 -2.693 -0.668

18
NN[C@H]1OCN[C@@H]1C=O conformer 3, 1.47 kcal/mol
N 1.168 -0.109 -2.143
N 1.508 -0.669 -0.882
C 0.815 -0.104 0.244
O 0.747 1.318 0.248
C -0.631 1.710 0.159
N -1.428 0.626 0.666
C -0.672 -0.553 0.309
C -0.827 -1.659 1.314
O -1.359 -1.507 2.386
H 0.942 0.875 -2.035
H 0.359 -0.593 -2.506
H 2.503 -0.545 -0.767
H 1.369 -0.414 1.133
H -0.880 1.893 -0.889
H -0.770 2.620 0.735
H -1.498 0.664 1.677
H -0.962 -0.928 -0.676
H -0.381 -2.625 1.027

18
NN[C@H]1OCN[C@@H]1C=O conformer 4, 3.19 kcal/mol
N 0.153 -2.374 0.916
N -0.583 -1.892 -0.202
C -0.698 -0.470 -0.274
O -1.187 0.093 0.944
C -0.525 1.320 1.140
N 0.836 1.070 0.673
C 0.658 0.239 -0.502
C 0.640 1.012 -1.802
O 0.820 2.203 -1.867
H 1.126 -2.428 0.652
H 0.069 -1.720 1.687
H -1.503 -2.306 -0.157
H -1.406 -0.253 -1.081
H -0.547 1.556 2.201
H -1.026 2.114 0.570
H 1.275 1.943 0.399
H 1.443 -0.517 -0.587
H 0.455 0.413 -2.711

**C[Si](C)(C)[C@H]1CC[C@@H]1c1ccc(C(F)(F)F)cc1**

1: C1-Si2-C5-C6 -179°; C7-C8-C9-C10 -53°; C11-C12-C13-F14 178° | 0.00
2: C1-Si2-C5-C6 -58°; C7-C8-C9-C10 56°; C11-C12-C13-F14 -111° | 0.55
3: C1-Si2-C5-C6 -169°; C7-C8-C9-C10 -29°; C11-C12-C13-F14 -148° | 1.08